Computed positions (Å) and forces (eV/Å, ±0.009), distorted molecules. Atoms in the order of the SMILES, hydrogens last

C#CCCC(=O)/C=C(/O)C#CC

Energy above the relaxed shape: 0.348 eV

{"atoms": ["C", "C", "C", "C", "C", "O", "C", "C", "O", "C", "C", "C", "H", "H", "H", "H", "H", "H", "H", "H", "H", "H"],
 "positions": [[-3.767, 0.407, 3.884], [-3.083, 0.086, 2.924], [-2.242, -0.303, 1.762], [-1.072, 0.66, 1.59], [-0.194, 0.286, 0.403], [-0.437, -0.707, -0.245], [0.969, 1.199, 0.191], [1.858, 1.033, -0.78], [2.867, 1.966, -0.958], [1.857, -0.083, -1.735], [1.974, -0.893, -2.63], [1.98, -1.962, -3.589], [-4.34, 0.727, 4.646], [-2.845, -0.35, 0.903], [-1.803, -1.317, 1.962], [-0.471, 0.751, 2.469], [-1.451, 1.668, 1.436], [1.06, 2.043, 0.822], [3.37, 1.68, -1.675], [1.159, -2.69, -3.415], [1.907, -1.563, -4.591], [2.876, -2.562, -3.507]],
 "forces": [[2.379, -1.113, -3.29], [-0.487, 0.183, 0.696], [1.074, -0.653, 2.308], [-0.6, 0.268, -1.045], [0.373, 0.418, 0.8], [0.083, -0.151, -0.421], [-1.107, -0.856, 0.026], [1.045, -0.637, -1.679], [-1.988, -0.111, 1.914], [0.222, 1.075, 0.502], [-0.24, 0.47, 0.982], [-0.472, -1.028, -0.211], [-1.498, 0.761, 2.037], [-0.589, -0.116, -1.174], [-0.617, 0.769, -0.318], [0.468, -0.224, 0.716], [-0.066, 0.222, -0.17], [0.071, 0.683, 0.516], [1.334, -0.655, -1.791], [0.233, 0.712, -0.08], [-0.031, -0.081, -0.252], [0.412, 0.067, -0.065]]}

C=C[C@@H](CC#N)OC/C=C/B(O)O

Energy above the relaxed shape: 0.293 eV

{"atoms": ["C", "C", "C", "C", "C", "N", "O", "C", "C", "C", "B", "O", "O", "H", "H", "H", "H", "H", "H", "H", "H", "H", "H", "H", "H"],
 "positions": [[2.289, 2.041, -1.631], [2.387, 0.812, -1.134], [1.227, -0.037, -0.701], [1.252, -1.403, -1.436], [-0.025, -2.049, -1.336], [-1.058, -2.555, -1.221], [1.252, -0.34, 0.663], [0.695, 0.715, 1.475], [-0.809, 0.68, 1.474], [-1.494, -0.459, 1.274], [-3.104, -0.542, 1.137], [-3.956, 0.268, 1.751], [-3.618, -1.439, 0.255], [1.259, 2.393, -1.873], [3.147, 2.618, -1.91], [3.36, 0.383, -0.9], [0.272, 0.526, -0.966], [1.445, -1.235, -2.502], [2.045, -2.022, -0.989], [1.051, 1.729, 1.105], [1.165, 0.599, 2.47], [-1.292, 1.642, 1.717], [-0.935, -1.343, 1.079], [-3.489, 0.832, 2.403], [-2.969, -1.964, -0.215]],
 "forces": [[-1.591, -0.309, -0.461], [0.587, -0.309, 0.778], [-1.06, 0.487, -1.235], [0.619, 0.864, -0.144], [-0.693, -0.686, 0.321], [-0.004, 0.105, -0.069], [-0.059, 0.556, 0.812], [1.022, 0.874, -0.521], [-0.066, -0.205, 0.604], [-1.428, 1.135, 0.255], [2.071, -1.02, -1.189], [-0.268, 1.537, 1.616], [-0.409, 0.052, 0.185], [1.043, 0.117, 0.245], [0.149, 0.257, -0.053], [-0.022, 0.074, -0.092], [0.898, -0.76, 0.248], [0.203, -0.076, 0.242], [-0.295, 0.167, -0.259], [-0.303, -1.117, 0.228], [-0.501, -0.093, -0.368], [0.086, -0.521, -0.256], [0.431, -0.514, -0.125], [-0.636, -0.594, -0.732], [0.224, -0.021, -0.032]]}

F[C@@H](S)c1ccccc1

Energy above the relaxed shape: 7.593 eV

{"atoms": ["F", "C", "S", "C", "C", "C", "C", "C", "C", "H", "H", "H", "H", "H", "H", "H"],
 "positions": [[-0.775, -2.358, -1.628], [-1.171, -1.183, -1.33], [-3.004, -0.94, -0.218], [-0.321, -0.259, -0.574], [-0.408, 1.115, -0.547], [0.732, 1.928, 0.186], [1.547, 1.217, 0.932], [1.763, -0.366, 0.995], [0.684, -1.053, 0.373], [-1.325, -0.714, -2.216], [-2.419, -1.294, 0.808], [-1.053, 1.474, -1.003], [0.506, 3.062, 0.155], [2.341, 1.769, 1.64], [2.336, -0.607, 1.611], [0.697, -1.9, 0.546]],
 "forces": [[1.034, -3.256, 0.64], [-2.791, 3.636, 2.457], [-0.07, 0.094, -4.544], [3.538, -2.38, 3.906], [13.454, -6.234, 8.082], [-5.725, 0.178, -2.518], [5.356, -2.202, 3.155], [-13.516, 8.053, -10.839], [1.749, 17.301, -2.995], [-1.668, 1.485, -2.648], [1.745, -0.961, 3.087], [-10.473, 6.631, -7.535], [1.058, -2.055, 0.402], [-1.815, -1.054, -1.763], [8.894, -4.469, 9.202], [-0.77, -14.769, 1.913]]}

C=C(C)c1ccc(CF)cc1

Energy above the relaxed shape: 3.773 eV

{"atoms": ["C", "C", "C", "C", "C", "C", "C", "C", "F", "C", "C", "H", "H", "H", "H", "H", "H", "H", "H", "H", "H", "H"],
 "positions": [[2.659, -1.526, -0.547], [2.097, -0.499, 0.103], [2.931, 0.424, 0.948], [0.795, -0.604, -0.051], [0.154, 1.078, 0.186], [-1.206, 1.357, 0.071], [-2.107, 0.342, -0.216], [-3.58, 0.6, -0.33], [-3.861, 1.951, -0.235], [-1.629, -0.958, -0.382], [-0.276, -1.233, -0.27], [2.088, -2.172, -1.198], [3.716, -1.727, -0.452], [2.503, 0.539, 1.943], [2.99, 1.418, 0.504], [3.944, 0.04, 1.043], [0.834, 1.886, 0.41], [-1.565, 2.367, 0.203], [-4.126, 0.098, 0.471], [-3.963, 0.25, -1.288], [-2.321, -1.765, -0.591], [0.069, -2.252, -0.375]],
 "forces": [[2.016, -0.524, -0.293], [5.668, -2.69, -0.054], [-0.51, 0.215, 0.061], [-5.076, 13.032, 2.436], [-0.17, -2.392, -0.482], [2.239, 0.315, 0.302], [-0.357, -1.873, -0.382], [-0.06, -0.034, 0.048], [0.005, 0.014, -0.01], [-1.281, 1.687, 0.049], [-1.784, -6.289, -1.199], [0.004, -0.044, 0.07], [0.169, -0.066, -0.234], [-0.021, 0.009, -0.008], [-0.022, -0.028, -0.006], [-0.082, -0.095, -0.086], [0.129, -0.039, 0.006], [0.012, 0.057, 0.028], [0.01, 0.021, -0.011], [-0.002, 0.011, -0.01], [0.152, 0.006, 0.018], [-1.042, -1.292, -0.241]]}